Reaction thermochemistry (calculated, isolated molecules, 298.15 K, machine-learned potential, ±0.6 kcal/mol)

| reaction | type | heat of reaction (kcal/mol) |
| --- | --- | --- |
| C=CC(N)C(=O)O + ClCl (chlorine) ⇌ C=CC(N)(Cl)C(=O)O + Cl (hydrogen chloride) | chlorination of a saturated carbon | -31.8 |
| C=CC(N)C(=O)O + BrBr (bromine) ⇌ NC(C(=O)O)C(Br)CBr | addition of bromine to the C=C bond | -31.1 |